Conformers, computed (isolated molecules, atoms numbered as in the SMILES, hydrogens last, machine-learned potential, ±0.004 eV)

C#C/C=C/O[Si](C)(C)C:

{"conformer": "1", "shape": "C3-C4-O5-Si6 -180°; C4-O5-Si6-C7 -60°", "delta_e_ev": 0.000}
{"conformer": "2", "shape": "C3-C4-O5-Si6 0°; C4-O5-Si6-C7 -61°", "delta_e_ev": 0.011}

O=C(/C=C/CCO)OCC(F)F:

{"conformer": "1", "shape": "O1-C2-C3-C4 2°; C3-C4-C5-C6 108°; C4-C5-C6-O7 -66°; C5-C6-O7-H19 60°; O1-C2-O8-C9 2°", "delta_e_ev": 0.000}
{"conformer": "2", "shape": "O1-C2-C3-C4 175°; C3-C4-C5-C6 -109°; C4-C5-C6-O7 66°; C5-C6-O7-H19 -57°; O1-C2-O8-C9 1°", "delta_e_ev": 0.024}